A distorted molecule, calculated positions (nm) and forces (kJ/mol/nm, ±9). Atoms in the order of the SMILES, hydrogens last

# FC(F)(F)O/C=N\CC1CCC1

Energy above the relaxed shape: 800.1 kJ/mol

atom  x (nm)   y (nm)   z (nm)   Fx (kJ/mol/nm)  Fy (kJ/mol/nm)  Fz (kJ/mol/nm)
F1    0.0009   0.2605   -0.2973  -1317           -3399           945
C2    -0.0501  0.1120   -0.3038  -3076           11201           -7222
F3    -0.0232  0.1080   -0.4484  -792            -1978           3262
F4    -0.1976  0.1331   -0.2990  4003            -1595           351
O5    0.0109   0.0494   -0.2208  2565            173             2793
C6    -0.0328  -0.0792  -0.2024  1314            158             606
N7    0.0148   -0.1547  -0.1217  2217            -1821           2913
C8    0.1349   -0.0928  0.0034   -6160           196             -3708
C9    0.0373   -0.0992  0.1097   -2346           1379            2116
C10   0.0965   -0.0310  0.2334   -12903          -11772          8296
C11   -0.0538  0.0442   0.2621   4474            -1327           264
C12   -0.0795  0.0183   0.1187   -3200           -4130           597
H13   -0.0879  -0.0885  -0.2848  -3057           -2348           -2512
H14   0.1465   0.0014   -0.0409  1035            1274            46
H15   0.1987   -0.1669  -0.0164  2836            -2399           -47
H16   -0.0121  -0.1971  0.1273   649             591             -196
H17   0.1576   0.0189   0.2062   12839           11532           -5530
H18   0.1511   -0.1033  0.3137   -1628           1528            -1466
H19   -0.0992  -0.0217  0.3256   -1428           -1291           1767
H20   -0.0436  0.1433   0.3016   -338            439             -38
H21   -0.1959  0.0126   0.0940   2385            -752            88
H22   -0.0554  0.1066   0.0863   1926            4343            -3325